Proton affinities, calculated (gas phase, 298.15 K, ±3 kJ/mol)

**Cc1ccc(C(Nc2ncns2)C(F)F)cc1C(=O)OC(N)=O**

ion formed: atom | proton affinity (kJ/mol)
Cc1ccc(C(Nc2[nH+]cns2)C(F)F)cc1C(=O)OC(N)=O: N | 938
Cc1ccc(C(Nc2nc[nH+]s2)C(F)F)cc1C(=O)OC(N)=O: N | 920
Cc1ccc(C(Nc2ncns2)C(F)F)cc1C(=O)OC(N)=[OH+]: O | 904
Cc1ccc(C(Nc2ncns2)C(F)F)cc1C(=[OH+])OC(N)=O: O | 870
Cc1ccc(C([NH2+]c2ncns2)C(F)F)cc1C(=O)OC(N)=O: N | 851

**Cc1ccc(C=CNCOc2nnsn2)c(C)c1**

Cc1ccc(C=C[NH2+]COc2nnsn2)c(C)c1: N | 902
Cc1ccc(C=CNCOc2nsn[nH+]2)c(C)c1: N | 875
Cc1ccc(C=CNCOc2n[nH+]sn2)c(C)c1: N | 850

**Cc1ccc(C=NO)[nH]1**

Cc1ccc(C=[NH+]O)[nH]1: N | 917
Cc1ccc(C=N[OH2+])[nH]1: O | 780

**Cc1ccc(C=NO)c(S)c1**

Cc1ccc(C=[NH+]O)c(S)c1: N | 894
Cc1ccc(C=N[OH2+])c(S)c1: O | 774

**Cc1ccc(C=NO)cc1Cc1ccns1**

Cc1ccc(C=NO)cc1Cc1cc[nH+]s1: N | 921
Cc1ccc(C=[NH+]O)cc1Cc1ccns1: N | 886
Cc1ccc(C=N[OH2+])cc1Cc1ccns1: O | 778

**Cc1ccc(CO)c(C(F)F)c1CO**

Cc1ccc(C[OH2+])c(C(F)F)c1CO: O | 835
Cc1ccc(CO)c(C(F)F)c1C[OH2+]: O | 831

**Cc1ccc(COC(OC(=O)C(O)c2ncon2)S(N)(=O)=O)cc1**

Cc1ccc(COC(OC(=O)C(O)c2noc[nH+]2)S(N)(=O)=O)cc1: N | 901
Cc1ccc(COC(OC(=O)C(O)c2nco[nH+]2)S(N)(=O)=O)cc1: N | 882
Cc1ccc(COC(OC(=[OH+])C(O)c2ncon2)S(N)(=O)=O)cc1: O | 850
Cc1ccc(C[OH+]C(OC(=O)C(O)c2ncon2)S(N)(=O)=O)cc1: O | 805
Cc1ccc(COC(OC(=O)C([OH2+])c2ncon2)S(N)(=O)=O)cc1: O | 803